## Calculated geometry (isolated molecules, Å, at the energy minimum)

### CN(C)c1nc(S(C)(=O)=O)co1, C6H10N2O3S

22
CN(C)c1nc(S(C)(=O)=O)co1
S -0.55 2.02 -2.13
H 0.33 -3.49 1.32
C -0.03 -1.45 2.95
C 0.02 -0.28 0.83
O -0.39 3.42 -1.90
N -0.20 -0.14 -0.44
C -0.23 1.23 -0.60
O 0.12 0.88 1.53
C 0.78 1.44 -3.13
H 0.47 -2.31 3.37
H 0.37 -0.55 3.40
H 0.74 0.35 -3.16
C -0.12 -2.65 0.80
H 0.61 1.85 -4.13
H 0.00 2.88 0.89
O -1.77 1.51 -2.67
H 0.28 -2.60 -0.21
H -1.20 -2.80 0.74
C -0.04 1.86 0.58
H -1.10 -1.51 3.17
N 0.22 -1.44 1.52
H 1.72 1.80 -2.72

Rotational constants (GHz): 2.035, 0.458, 0.410

### C(=N\c1ncnc2ncccc12)/c1cccc2c1OCC2, C16H12N4O

33
C(=N\c1ncnc2ncccc12)/c1cccc2c1OCC2
H 3.47 -0.65 -3.37
H -2.43 0.56 -0.13
H -0.15 4.56 3.66
N 1.78 -0.47 -2.20
C 0.43 -2.45 -2.13
C -0.06 2.03 1.73
N -0.21 -0.44 -0.94
H -3.87 1.94 1.34
O 1.27 2.15 1.98
C -0.60 1.20 0.75
C 2.60 -1.19 -3.01
H 1.69 4.15 2.22
C -2.79 1.96 1.46
H -2.85 3.38 3.09
C -2.22 2.78 2.44
C 0.27 0.41 -0.11
H 1.34 0.56 -0.01
C -0.84 -4.46 -2.11
C 0.71 -1.10 -1.76
C 0.07 3.51 3.53
H 0.07 -6.04 -3.27
H -1.43 -2.67 -1.07
H 0.04 3.03 4.51
C -0.84 2.81 2.57
C 1.37 -3.08 -2.97
C -0.70 -3.16 -1.70
C 1.43 3.30 2.85
C 0.16 -5.01 -2.94
N 1.23 -4.37 -3.37
C -2.00 1.19 0.64
H -1.68 -5.06 -1.81
H 2.25 3.08 3.53
N 2.47 -2.43 -3.41

Rotational constants (GHz): 0.795, 0.142, 0.126